Calculated positions (Å), relaxed molecules. Atoms in the order of the SMILES, hydrogens last

atom x y z
O1 0.510 -1.711 1.157
C2 -0.136 -2.055 -0.052
C3 -0.878 -0.867 -0.665
C4 0.078 0.206 -1.080
C5 0.422 1.301 -0.383
C6 -0.131 1.636 0.919
N7 0.066 2.658 1.669
Br8 1.257 3.971 0.986
H9 1.214 -1.089 0.956
H10 0.575 -2.467 -0.774
H11 -0.847 -2.838 0.202
H12 -1.427 -1.217 -1.541
H13 -1.607 -0.503 0.056
H14 0.573 0.052 -2.033
H15 1.145 1.991 -0.796
H16 -0.814 0.928 1.382

SMILES: OCC/C=C\C=N/Br

atom x y z
N1 -0.200 1.994 3.073
C2 -0.739 1.681 1.866
O3 -1.762 2.204 1.462
C4 0.048 0.667 1.061
C5 -0.677 0.246 -0.213
N6 -1.917 -0.432 0.159
C7 0.181 -0.678 -1.019
C8 0.972 -0.373 -2.092
C9 1.707 -1.491 -2.577
C10 1.454 -2.623 -1.859
S11 0.325 -2.343 -0.601
H12 -0.710 2.618 3.672
H13 0.576 1.483 3.445
H14 1.015 1.106 0.809
H15 0.236 -0.218 1.674
H16 -0.846 1.146 -0.816
H17 -2.538 0.248 0.582
H18 -2.375 -0.786 -0.671
H19 1.020 0.618 -2.519
H20 2.378 -1.456 -3.420
H21 1.855 -3.611 -2.015

SMILES: NC(=O)C[C@H](N)c1cccs1

atom x y z
C1 -1.167 -1.336 -0.651
S2 -0.642 -0.969 0.993
O3 -1.749 -1.185 1.876
O4 0.603 -1.639 1.212
C5 -0.368 0.767 0.978
C6 0.572 1.372 0.253
O7 1.374 0.699 -0.606
N8 2.374 1.669 -1.192
O9 3.069 1.119 -1.925
H10 -0.371 -1.073 -1.342
H11 -2.082 -0.790 -0.861
H12 -1.347 -2.409 -0.669
H13 -1.005 1.335 1.637
H14 0.741 2.441 0.297

SMILES: CS(=O)(=O)/C=C\ON=O